**Calculated reaction thermochemistry (gas phase, 298.15 K, from a machine-learned potential, ±0.7 kcal/mol)**

| reaction | type | ΔH (kcal/mol) | Gibbs energy of reaction (kcal/mol) |
| --- | --- | --- | --- |
| nitrosooxybenzene (O=NOc1ccccc1) + chlorine (ClCl) -> O=NOc1ccc(Cl)cc1 + hydrogen chloride (Cl) | chlorination of the aromatic ring | -28.7 | -28.2 |
| nitrosooxybenzene (O=NOc1ccccc1) + nitric acid (O[N+](=O)[O-]) -> O=NOc1cccc([N+](=O)[O-])c1 + water (O) | nitration of the aromatic ring with nitric acid | -29.3 | -28.0 |
| Brc1ncccn1 + nitric acid (O[N+](=O)[O-]) -> O=[N+]([O-])c1ccnc(Br)n1 + water (O) | nitration of the aromatic ring with nitric acid | -24.9 | -24.1 |
| Brc1ncccn1 + hydrogen chloride (Cl) -> Clc1ncccn1 + hydrogen bromide (Br) | exchange of bromine for chlorine | 0.1 | 0.1 |
| C#CCCC(C)NC(C)=O + methane (C) -> C#CCCC + CCNC(C)=O | exchange of groups with methane | 5.6 | 3.2 |
| C#CCCC(C)NC(C)=O + chlorine (ClCl) -> C#CCCC(C)NC(=O)CCl + hydrogen chloride (Cl) | chlorination of a saturated carbon | -26.9 | -24.9 |
| NC(=O)CCC(Br)Cc1ccccc1 + nitric acid (O[N+](=O)[O-]) -> NC(=O)CCC(Br)Cc1cccc([N+](=O)[O-])c1 + water (O) | nitration of the aromatic ring with nitric acid | -30.7 | -28.9 |
| NC(=O)CCC(Br)Cc1ccccc1 + nitric acid (O[N+](=O)[O-]) -> NC(=O)CCC(Br)Cc1ccc([N+](=O)[O-])cc1 + water (O) | nitration of the aromatic ring with nitric acid | -31.1 | -29.4 |
| COCCC(=O)SCC1CC1 + chlorine (ClCl) -> COCC(Cl)C(=O)SCC1CC1 + hydrogen chloride (Cl) | chlorination of a saturated carbon | -25.5 | -25.3 |
| COCCC(=O)SCC1CC1 + chlorine (ClCl) -> O=C(CCOCCl)SCC1CC1 + hydrogen chloride (Cl) | chlorination of a saturated carbon | -31.9 | -31.1 |
| C=CCNC(=O)CC(=O)OC + methane (C) -> C=CCNC(C)=O + methyl acetate (COC(C)=O) | exchange of groups with methane | 2.5 | -1.3 |
| C=CCNC(=O)CC(=O)OC + hydrogen chloride (Cl) -> COC(=O)CC(=O)NCCCCl | addition of hydrogen chloride to the C=C bond | -16.6 | -5.3 |
| CC(=O)CC1=CCCC1C1CO1 + water (O) -> CC(=O)CC1C(O)CCC1C1CO1 | addition of water to the C=C bond | -8.3 | 3.5 |
| CC(=O)CC1=CCCC1C1CO1 + methane (C) -> ethane (CC) + O=CCC1=CCCC1C1CO1 | exchange of groups with methane | 10.7 | 9.9 |
| CCC(Cl)[N+](=O)[O-] + methane (C) -> ethane (CC) + CC(Cl)[N+](=O)[O-] | exchange of groups with methane | 3.4 | 2.5 |
| CCC(Cl)[N+](=O)[O-] + chlorine (ClCl) -> CC(Cl)C(Cl)[N+](=O)[O-] + hydrogen chloride (Cl) | chlorination of a saturated carbon | -27.4 | -26.6 |
| CC(=O)CC1CCC1P(C)C + hydrogen ([H][H]) -> CC(=O)CC(C)C(C)P(C)C | opening of the four-membered ring with hydrogen | -32.4 | -24.1 |
| CC(=O)CC1CCC1P(C)C + hydrogen cyanide (C#N) -> CP(C)C1CCC1CC(C)(O)C#N | addition of hydrogen cyanide to the carbonyl group | -14.1 | -1.4 |
| CS(=O)(=O)Oc1ncccc1C(N)=O + nitric acid (O[N+](=O)[O-]) -> CS(=O)(=O)Oc1nc([N+](=O)[O-])ccc1C(N)=O + water (O) | nitration of the aromatic ring with nitric acid | -27.3 | -25.9 |
| CS(=O)(=O)Oc1ncccc1C(N)=O + water (O) -> CS(=O)(=O)Oc1ncccc1C(=O)O + ammonia (N) | hydrolysis of the C(=O)-N bond | 5.7 | 5.7 |
| NN1CCC(C(=O)O)CC1=O + methylamine (CN) -> CNC(=O)C1CCN(N)C(=O)C1 + water (O) | condensation of the acid with methylamine | -7.0 | -6.4 |
| NN1CCC(C(=O)O)CC1=O + methanol (CO) -> COC(=O)C1CCN(N)C(=O)C1 + water (O) | esterification with methanol | -5.1 | -4.0 |